# Calculated electron affinities of radicals (isolated molecules, 298.15 K, ±0.5 kcal/mol)

radical: anion | electron affinity (kcal/mol)
- CC(C)C1CCCC([S])O1: CC(C)C1CCCC([S-])O1 | 53.2
- CC1CCCC(C([O])=O)O1: CC1CCCC(C(=O)[O-])O1 | 82.8